Computed positions (Å), relaxed molecules. Atoms in the order of the SMILES, hydrogens last

C#C[C@@H](O)[C@H](O)CCO

atom x y z
C1 0.181 -3.269 -0.144
C2 0.578 -2.181 0.192
C3 1.079 -0.866 0.594
O4 2.468 -0.725 0.310
C5 0.397 0.265 -0.170
O6 1.005 1.493 0.206
C7 -1.086 0.359 0.117
C8 -1.755 1.505 -0.627
O9 -1.448 2.774 -0.085
H10 -0.168 -4.226 -0.442
H11 0.897 -0.715 1.663
H12 2.943 -1.448 0.727
H13 0.559 0.084 -1.239
H14 1.956 1.376 0.121
H15 -1.244 0.493 1.189
H16 -1.551 -0.583 -0.180
H17 -1.482 1.458 -1.689
H18 -2.837 1.402 -0.563
H19 -0.492 2.805 0.021

Bonds of each atom but hydrogen, with their lengths:
C1: C2 1.206, H10 1.061
C2: C1 1.206, C3 1.463
C3: C2 1.463, O4 1.425, C5 1.526, H11 1.095
O4: C3 1.425, H12 0.960
C5: C3 1.526, O6 1.421, C7 1.513, H13 1.096
O6: C5 1.421, H14 0.962
C7: C5 1.513, C8 1.521, H15 1.092, H16 1.092
C8: C7 1.521, O9 1.414, H17 1.098, H18 1.089
O9: C8 1.414, H19 0.962

Triple bond: C1#C2

Angles: C1–C2–C3 179°, C2–C3–O4 112°, C2–C3–C5 112°, O4–C3–C5 105°, C3–C5–O6 108°, C3–C5–C7 113°, O6–C5–C7 108°, C5–C7–C8 113°, C7–C8–O9 113°

N=C(CS)B(O)O

atom x y z
N1 -0.562 0.560 -1.722
C2 -0.190 0.361 -0.511
C3 -0.711 1.121 0.675
S4 -1.759 0.070 1.729
B5 0.892 -0.788 -0.337
O6 1.398 -1.044 0.899
O7 1.302 -1.471 -1.427
H8 -1.253 1.309 -1.792
H9 -1.348 1.948 0.359
H10 0.105 1.516 1.276
H11 -0.765 -0.711 2.166
H12 2.057 -1.742 0.882
H13 0.833 -1.128 -2.198

Bonds of each atom but hydrogen, with their lengths:
N1: C2 1.282, H8 1.021
C2: N1 1.282, C3 1.502, B5 1.588
C3: C2 1.502, S4 1.820, H9 1.091, H10 1.088
S4: C3 1.820, H11 1.338
B5: C2 1.588, O6 1.360, O7 1.350
O6: B5 1.360, H12 0.960
O7: B5 1.350, H13 0.965

Double bond: N1=C2

Angles: N1–C2–C3 125°, N1–C2–B5 114°, C3–C2–B5 121°, C2–C3–S4 111°, C2–B5–O6 119°, C2–B5–O7 119°, O6–B5–O7 122°